Calculated geometry (gas phase, Å, at the energy minimum)

29
C11H15N3
H 1.553 1.438 -0.677
N 1.533 -1.185 0.475
C 0.910 -2.286 1.023
H 2.316 -3.189 2.315
C 1.690 -3.478 1.468
H -2.774 -0.638 0.724
C 0.553 -0.257 0.193
N -0.383 -2.140 1.109
H 0.113 -4.354 2.651
H -2.741 1.605 -0.246
H -1.698 4.490 -1.980
C -1.807 1.081 -0.122
H 0.187 -4.959 1.007
H -2.629 3.565 -0.818
C -1.860 3.491 -1.584
C 0.793 -4.643 1.854
C -0.637 -0.873 0.596
C -0.597 1.707 -0.518
H 0.852 2.843 -2.554
C 0.580 3.469 -1.694
C -1.837 -0.187 0.430
H -2.237 2.851 -2.391
H 1.393 -5.487 2.190
N -0.615 3.010 -1.020
H 0.418 4.485 -2.041
H 1.423 3.488 -1.005
H 2.373 -3.773 0.667
C 0.610 1.012 -0.372
H 2.519 -1.085 0.320

Structure: CCc1nc2ccc(N(C)C)cc2[nH]1

46
C14H23N7O2
H -0.620 4.270 -3.379
N -0.574 3.563 -2.668
H 1.683 -2.373 -2.703
H -2.858 0.235 -0.230
H 4.567 -2.198 0.412
H -2.329 4.929 1.391
N 4.220 -1.551 1.111
H -2.748 -0.766 1.231
C 2.243 -0.792 0.069
H -1.691 1.681 2.800
H 0.756 -3.421 0.568
N -1.753 2.668 2.600
H -0.489 -0.244 -0.747
C -1.002 3.599 -1.376
C -1.624 4.569 -0.587
H -1.357 -4.455 -0.041
O 2.329 -1.885 -0.858
H -0.560 -1.699 1.912
H 1.845 -1.928 1.812
H 0.178 -3.792 -1.693
N -1.363 -3.567 0.446
C 1.369 -1.115 1.266
H -1.435 -3.785 1.433
C 1.268 -1.933 -1.796
H 1.369 -0.239 1.911
N -0.036 1.633 -1.905
C -1.536 2.943 1.246
C -0.650 2.336 -0.889
C -2.364 -0.627 0.220
C -0.102 -2.858 0.187
N -0.000 2.383 -2.960
H 0.959 -0.914 -2.042
O -0.599 0.800 1.025
H -2.596 3.074 2.969
N 3.571 -0.440 0.488
H 1.853 0.079 -0.471
C -0.866 -0.405 0.259
H 4.082 -0.153 -0.339
H -0.843 -2.372 -1.777
C -0.075 -1.517 0.944
C -0.932 1.982 0.445
H 5.001 -1.188 1.635
C -1.866 4.214 0.723
C 0.071 -2.768 -1.328
H -1.891 5.544 -0.966
H -2.604 -1.520 -0.350

Structure: C[C@@H](Oc1c(N)ccc2[nH]nnc12)[C@@H]1C[C@@H](NN)OCC[C@@H]1N

46
C14H23N7O2
N -2.642 3.479 -1.271
N 0.127 -2.957 -1.177
C -3.117 0.609 0.451
H 2.418 -1.497 3.054
H -0.171 0.996 2.295
C 1.118 -2.043 -1.564
C 1.717 -1.246 -0.595
C -0.164 1.103 0.174
H -3.269 3.361 -0.480
H -3.487 0.791 -0.564
C 1.444 -1.015 3.002
H 4.370 1.232 -3.193
H 0.779 1.634 0.036
O -2.423 1.747 0.942
H -0.856 -1.719 1.639
O 1.386 -1.504 0.697
H -2.288 0.406 3.012
H -0.939 3.031 0.747
H 2.043 0.313 1.436
C 2.666 -0.302 -1.030
N 3.432 0.606 -0.330
N -1.867 -0.515 2.973
C -1.272 2.151 0.194
H -2.254 4.410 -1.215
H 0.202 -3.199 -0.200
H 0.101 -3.783 -1.752
N -1.561 2.560 -1.152
C -1.283 -0.714 1.644
H -0.277 0.459 -0.700
H 0.671 -1.749 3.222
C 1.442 -1.887 -2.930
N 4.157 1.266 -1.174
C -2.303 -0.684 0.503
C 2.359 -0.959 -3.377
H -2.609 -1.186 3.134
C 2.958 -0.172 -2.392
C -0.110 0.285 1.465
H -1.796 -0.881 -0.442
H -3.988 0.531 1.100
H 2.590 -0.855 -4.426
H -3.001 -1.514 0.643
H 0.935 -2.521 -3.645
N 3.892 0.818 -2.414
C 1.248 -0.404 1.633
H 1.391 -0.238 3.762
H -1.772 1.759 -1.732

Structure: C[C@@H](Oc1c(N)ccc2[nH]nnc12)[C@H]1C[C@@H](NN)OCC[C@@H]1N

46
C14H23N7O2
H 1.258 3.250 3.761
N -2.605 0.544 -2.517
O 2.320 1.983 2.637
H 1.783 -0.482 0.422
N 0.664 -4.259 -2.049
H -2.712 0.204 0.400
H 0.815 3.356 1.227
N 0.531 -3.100 -1.488
H 0.577 1.627 3.699
H 4.736 1.403 3.209
H -3.270 -1.143 -4.435
C -0.947 -3.211 -3.189
H -0.083 0.043 2.230
C -2.466 -1.516 -3.815
H -1.613 1.681 1.799
H -1.284 3.255 -0.065
C -0.455 -2.411 -2.157
H -0.291 2.160 -0.737
H 2.081 -0.043 2.888
H -0.232 -5.192 -3.617
H -2.355 -0.964 1.691
H 4.048 1.062 1.090
C 0.001 0.432 1.210
C -0.713 -0.614 0.359
C 0.157 2.875 1.955
C -1.994 -0.682 -2.769
H -2.337 -3.388 -4.857
C -2.200 -0.725 0.638
N -0.208 -4.349 -3.073
H 1.726 1.247 0.138
H -0.232 -1.578 0.549
O -0.456 -0.268 -1.016
H -2.892 1.052 -3.335
H -2.641 -1.525 0.044
C 1.498 0.470 0.872
C -1.958 -2.776 -4.053
C 2.376 0.660 2.102
C -0.685 1.808 1.236
N 4.541 0.441 2.956
H -2.122 1.117 -1.835
C 1.052 2.411 3.098
H -0.522 3.650 2.321
C -0.966 -1.121 -1.948
H 5.412 -0.027 2.754
N 3.740 0.380 1.777
N -1.080 2.263 -0.108

Structure: C[C@@H](Oc1c(N)ccc2[nH]nnc12)[C@H]1C[C@@H](NN)OCC[C@H]1N

18
C4H7F3O3S
S 0.972 1.662 -2.230
O 0.930 -0.506 0.234
H -2.519 -1.465 1.430
F 2.088 1.283 0.895
H -1.205 1.586 -1.352
H 2.064 1.583 -1.464
H -1.918 -2.195 -0.079
H 0.308 -0.702 -2.168
O -0.358 -0.977 -1.524
C 1.402 0.189 1.275
F 2.244 -0.587 1.940
C -0.233 1.359 -0.921
H -0.071 2.019 -0.075
C -0.294 -0.098 -0.476
O -1.385 -0.228 0.324
C -1.669 -1.558 0.764
H -0.819 -1.973 1.304
F 0.464 0.609 2.122

Structure: CO[C@@](O)(CS)OC(F)(F)F

35
C13H12N2O5S3
H 2.853 2.673 -1.311
O -1.525 -1.877 -0.433
S -1.956 -0.570 -0.023
C 1.175 0.196 1.960
O 2.519 1.797 -1.080
C 0.373 -0.387 4.257
O -1.977 -0.238 1.376
C 1.227 -0.650 -1.371
N 2.624 0.120 3.868
C 0.987 -0.720 -2.884
H -1.283 1.628 -0.487
C 0.886 -0.521 5.521
O -0.919 -0.581 3.950
H -0.954 -1.641 -2.771
S 2.551 -0.191 5.470
H 0.358 -0.790 6.419
C 1.651 0.359 -3.625
C -3.598 -0.299 -0.610
C 0.564 0.529 -0.620
H -1.085 -0.445 3.003
H 0.831 -1.567 -0.937
C 1.192 1.895 -0.979
H 2.293 -0.612 -1.165
H 1.434 -1.655 -3.230
N 2.165 1.203 -4.227
H -4.210 -0.922 0.039
S -1.346 0.734 -2.648
C 0.854 0.350 0.806
O 0.575 2.917 -1.093
C 1.411 -0.017 3.348
H -3.686 -0.601 -1.647
H -0.663 -0.774 -4.294
C -0.503 -0.757 -3.217
H -3.859 0.748 -0.477
C -0.957 0.668 -0.889

Structure: CS(=O)(=O)[C@@H]1SC[C@@H](C#N)C[C@@]1(C#Cc1nscc1O)C(=O)O